Calculated positions (Å), displacements from the relaxed shape (Å), forces (eV/Å, ±0.009) and work on the way back, half of force times distance (eV), distorted molecules. Atoms in the order of the SMILES, hydrogens last

## NC(=O)CN(C=O)C[N+](=O)[O-]

{"atoms": ["N", "C", "O", "C", "N", "C", "O", "C", "N", "O", "O", "H", "H", "H", "H", "H", "H", "H"],
 "positions": [[0.725, -2.699, 0.097], [1.016, -1.565, 0.733], [2.083, -1.432, 1.253], [-0.225, -0.546, 0.892], [-0.23, 0.239, -0.414], [-1.201, -0.229, -1.309], [-1.671, -1.259, -1.218], [0.411, 1.56, -0.448], [-0.29, 2.612, 0.278], [-1.351, 2.334, 0.716], [0.296, 3.79, 0.351], [-0.278, -2.492, -0.392], [1.35, -3.356, -0.25], [-1.067, -0.951, 1.247], [0.191, 0.205, 1.753], [-1.271, 0.514, -2.035], [1.433, 1.412, 0.002], [0.326, 1.883, -1.447]],
 "displacements": [[0.141, -0.038, -0.001], [0.041, -0.02, -0.022], [-0.018, -0.083, 0.085], [-0.099, -0.041, -0.033], [0.051, -0.029, -0.112], [-0.069, -0.048, -0.044], [0.04, -0.014, -0.007], [0.025, 0.059, -0.012], [0.023, -0.016, -0.046], [0.022, -0.056, -0.151], [0.022, 0.095, 0.042], [0.037, 0.191, -0.037], [0.062, -0.024, -0.099], [0.016, 0.019, 0.094], [0.036, 0.041, 0.022], [-0.037, 0.001, 0.074], [0.04, -0.063, 0.032], [-0.084, 0.046, 0.021]],
 "forces": [[-6.732, 1.993, -2.017], [-1.11, -0.464, 1.152], [1.576, 1.588, 0.858], [7.636, 3.691, -0.083], [-1.077, -0.416, 2.337], [4.86, 6.094, 1.357], [-3.42, -6.266, 0.229], [0.823, -3.0, 0.459], [2.362, 4.228, 0.602], [-2.073, 0.074, 1.037], [-1.649, -3.934, -0.374], [3.213, -1.776, 0.949], [1.255, -0.838, -0.502], [-3.465, -1.485, 0.451], [-1.104, -1.72, -2.079], [-0.973, 1.093, -2.193], [-0.951, 0.707, -0.882], [0.829, 0.433, -1.301]],
 "work": [[0.511], [0.031], [0.044], [0.452], [0.152], [0.344], [0.025], [0.081], [0.021], [0.103], [0.213], [0.128], [-0.074], [0.021], [0.078], [0.063], [0.055], [0.039]]}

Sum of the work: 2.286 eV. Energy above the relaxed shape: 2.368 eV

## CC(=O)C[C@@H](CO)S(C)(=O)=O

{"atoms": ["C", "C", "O", "C", "C", "C", "O", "S", "C", "O", "O", "H", "H", "H", "H", "H", "H", "H", "H", "H", "H", "H", "H"],
 "positions": [[-1.793, 2.5, -0.547], [-0.958, 1.387, -0.859], [-1.148, 0.706, -1.717], [0.345, 1.217, 0.028], [0.834, -0.167, -0.108], [2.199, -0.272, 0.585], [2.885, -1.593, 0.448], [-0.36, -1.29, 0.802], [-0.994, -2.274, -0.588], [0.385, -2.126, 1.617], [-1.397, -0.476, 1.281], [-2.568, 2.765, -1.265], [-1.191, 3.448, -0.261], [-2.275, 2.377, 0.489], [1.164, 1.933, -0.39], [0.106, 1.594, 1.009], [0.963, -0.472, -0.993], [2.934, 0.395, 0.132], [2.045, -0.058, 1.692], [2.293, -2.209, 1.018], [-1.761, -2.943, -0.024], [-0.165, -2.843, -0.947], [-1.554, -1.606, -1.277]],
 "displacements": [[0.016, -0.073, -0.044], [-0.04, -0.038, 0.009], [0.012, 0.028, 0.075], [0.017, -0.025, 0.05], [-0.023, 0.014, -0.068], [-0.017, 0.028, -0.061], [0.073, -0.033, -0.015], [-0.015, -0.013, 0.034], [-0.005, 0.0, -0.054], [0.01, 0.017, -0.052], [0.016, -0.006, -0.013], [-0.018, 0.027, 0.013], [0.032, -0.031, 0.074], [0.03, 0.052, 0.052], [0.072, 0.024, 0.043], [-0.023, 0.02, 0.012], [0.023, 0.067, 0.073], [0.053, -0.037, -0.057], [-0.076, -0.005, -0.015], [-0.013, -0.032, 0.017], [-0.024, -0.03, 0.047], [0.013, 0.026, -0.001], [-0.124, 0.016, 0.006]],
 "forces": [[-1.327, 4.054, 3.478], [3.98, 5.213, 7.421], [-1.869, -6.993, -8.354], [-0.142, 2.337, -2.08], [0.203, 0.969, 8.361], [0.837, -1.642, 1.317], [-2.771, 0.067, 1.527], [0.254, 1.344, -5.747], [-2.276, 0.056, 2.449], [1.698, -2.366, 2.735], [-1.73, 1.061, 1.288], [0.229, -0.298, -0.038], [-0.596, -1.402, -0.945], [0.374, -0.371, -1.456], [-1.441, -1.0, 0.507], [0.199, -0.365, 0.581], [0.337, -2.273, -7.017], [-0.37, 0.26, 0.17], [0.496, -0.042, -1.296], [1.55, 1.417, -1.441], [1.291, 0.832, -1.169], [0.281, -0.295, -0.589], [0.792, -0.562, 0.302]],
 "work": [[0.235], [0.145], [0.422], [0.082], [0.28], [0.07], [0.114], [0.108], [0.06], [0.083], [0.025], [0.006], [0.023], [0.042], [0.053], [0.002], [0.328], [0.019], [0.009], [0.045], [0.055], [0.002], [0.053]]}

Sum of the work: 2.264 eV. Energy above the relaxed shape: 2.154 eV

## Nc1ccc(CC(=O)/C=C(\O)CC(=O)O)cc1

{"atoms": ["N", "C", "C", "C", "C", "C", "C", "O", "C", "C", "O", "C", "C", "O", "O", "C", "C", "H", "H", "H", "H", "H", "H", "H", "H", "H", "H", "H", "H", "H"],
 "positions": [[-4.226, 0.658, 2.296], [-3.292, -0.059, 1.546], [-3.351, -0.06, 0.15], [-2.391, -0.726, -0.595], [-1.342, -1.41, 0.021], [-0.293, -2.097, -0.81], [0.656, -1.142, -1.505], [0.976, -1.348, -2.682], [1.192, -0.028, -0.753], [2.12, 0.789, -1.311], [2.56, 0.65, -2.553], [2.758, 1.928, -0.589], [4.169, 1.601, -0.162], [4.724, 0.282, -0.022], [4.859, 2.725, 0.119], [-1.287, -1.401, 1.411], [-2.244, -0.736, 2.168], [-5.116, 0.78, 1.842], [-4.342, 0.324, 3.238], [-4.155, 0.466, -0.35], [-2.458, -0.715, -1.676], [-0.738, -2.72, -1.584], [0.318, -2.743, -0.174], [0.869, 0.142, 0.261], [2.082, -0.138, -2.92], [2.193, 2.18, 0.308], [2.781, 2.808, -1.23], [5.733, 2.438, 0.413], [-0.484, -1.924, 1.916], [-2.179, -0.743, 3.25]],
 "displacements": [[0.0, 0.0, 0.0], [0.0, 0.0, 0.0], [0.0, 0.0, 0.0], [0.0, 0.0, 0.0], [0.0, 0.0, 0.0], [0.0, 0.0, 0.0], [0.0, 0.0, 0.0], [0.0, 0.0, 0.0], [0.0, 0.0, 0.0], [0.0, 0.0, 0.0], [0.0, 0.0, 0.0], [0.0, 0.0, 0.0], [0.0, 0.0, 0.0], [0.092, -0.219, 0.023], [0.0, 0.0, 0.0], [0.0, 0.0, 0.0], [0.0, 0.0, 0.0], [0.0, 0.0, 0.0], [0.0, 0.0, 0.0], [0.0, 0.0, 0.0], [0.0, 0.0, 0.0], [0.0, 0.0, 0.0], [0.0, 0.0, 0.0], [0.0, 0.0, 0.0], [0.0, 0.0, 0.0], [0.0, 0.0, 0.0], [0.0, 0.0, 0.0], [0.0, 0.0, 0.0], [0.0, 0.0, 0.0], [0.0, 0.0, 0.0]],
 "forces": [[-0.008, 0.01, 0.014], [0.007, -0.006, 0.002], [-0.028, 0.017, -0.033], [0.015, -0.015, 0.025], [-0.005, 0.02, -0.03], [0.002, -0.006, 0.022], [0.009, -0.008, -0.01], [0.004, 0.016, 0.014], [0.014, 0.063, -0.017], [-0.063, -0.178, -0.066], [-0.007, 0.086, 0.03], [0.317, -0.5, 0.1], [3.219, -6.371, 0.85], [-3.373, 8.424, -0.815], [-0.345, -1.436, -0.175], [0.011, -0.01, 0.007], [-0.002, 0.006, 0.044], [0.008, 0.0, -0.003], [0.001, -0.002, 0.0], [0.008, -0.007, 0.009], [-0.002, 0.001, -0.015], [0.002, -0.009, -0.006], [-0.005, 0.008, -0.006], [-0.001, -0.007, 0.019], [-0.003, -0.035, -0.003], [0.024, -0.019, 0.037], [0.094, 0.016, -0.007], [0.117, -0.052, 0.039], [-0.001, -0.002, 0.002], [-0.003, -0.004, -0.027]],
 "work": [[0.0], [0.0], [0.0], [0.0], [0.0], [0.0], [0.0], [0.0], [0.0], [0.0], [0.0], [0.0], [0.0], [1.087], [0.0], [0.0], [0.0], [0.0], [0.0], [0.0], [0.0], [0.0], [0.0], [0.0], [0.0], [0.0], [0.0], [0.0], [0.0], [0.0]]}

Sum of the work: 1.087 eV. Energy above the relaxed shape: 1.427 eV

## CC(C)N[C@@H](C#N)C(=O)O

{"atoms": ["C", "C", "C", "N", "C", "C", "N", "C", "O", "O", "H", "H", "H", "H", "H", "H", "H", "H", "H", "H"],
 "positions": [[1.313, 1.75, -1.366], [0.567, 0.283, -0.905], [-0.145, -0.197, -2.047], [-0.135, 0.511, 0.197], [-0.568, -0.694, 0.905], [0.552, -1.764, 0.881], [1.375, -2.318, 1.146], [-1.243, -0.226, 2.363], [-0.825, 0.796, 3.141], [-1.926, -1.17, 2.701], [0.305, 2.305, -1.444], [1.577, 1.783, -2.219], [1.608, 2.234, -0.622], [1.439, -0.317, -0.783], [-1.088, 0.282, -2.111], [-0.402, -1.3, -1.763], [0.523, -0.329, -2.878], [0.238, 0.958, 0.978], [-1.448, -1.219, 0.551], [-2.076, -0.891, 3.865]],
 "displacements": [[0.165, 0.037, 0.03], [-0.098, -0.064, 0.041], [0.036, 0.121, -0.028], [-0.012, -0.023, -0.077], [-0.01, -0.024, -0.029], [0.043, -0.077, -0.238], [0.0, 0.128, -0.078], [-0.149, 0.084, 0.048], [-0.059, 0.131, 0.212], [0.03, 0.065, -0.055], [0.008, -0.051, 0.177], [-0.187, 0.161, 0.069], [-0.137, 0.042, -0.002], [-0.1, -0.028, -0.036], [-0.015, 0.004, 0.099], [0.085, 0.025, -0.029], [0.134, 0.073, 0.065], [-0.14, -0.147, 0.032], [-0.087, -0.069, 0.175], [0.138, 0.087, 0.214]],
 "forces": [[-11.739, -4.746, 5.67], [6.504, 3.892, -3.289], [-1.262, -4.309, 0.434], [-4.593, -1.541, 3.717], [-0.793, 0.108, 0.105], [-19.67, 14.293, -3.695], [18.685, -13.042, 5.362], [8.368, 6.932, 0.325], [-2.518, -5.088, -4.301], [-4.249, -2.51, 7.262], [0.925, -0.354, -0.245], [4.733, 0.086, -10.543], [4.114, 3.637, 5.973], [0.802, -1.06, 0.505], [-0.734, 0.757, -1.006], [0.037, 1.452, -0.72], [-0.265, 0.524, -0.721], [1.523, 1.929, 0.702], [-0.092, 0.233, -0.997], [0.226, -1.19, -4.538]],
 "work": [[0.971], [0.511], [0.289], [0.098], [-0.001], [0.533], [1.044], [0.324], [0.715], [0.345], [0.009], [0.799], [0.211], [0.034], [0.043], [-0.03], [0.022], [0.237], [0.091], [0.522]]}

Sum of the work: 6.769 eV. Energy above the relaxed shape: 7.397 eV

## O=C/C=N\CF

{"atoms": ["O", "C", "C", "N", "C", "F", "H", "H", "H", "H"],
 "positions": [[-2.731, 0.01, 0.496], [-1.611, -0.111, 0.055], [-0.465, 0.409, 0.878], [0.787, 0.409, 0.662], [1.242, 0.115, -0.57], [0.649, -0.703, -1.443], [-1.414, -0.577, -0.913], [-0.808, 0.856, 1.809], [2.149, -0.877, -0.126], [1.993, 0.698, -0.947]],
 "displacements": [[0.0, 0.0, 0.0], [0.0, 0.0, 0.0], [0.0, 0.0, 0.0], [0.0, 0.0, 0.0], [-0.209, 0.229, -0.103], [0.0, 0.0, 0.0], [0.0, 0.0, 0.0], [0.0, 0.0, 0.0], [0.0, 0.0, 0.0], [0.0, 0.0, 0.0]],
 "forces": [[-0.054, -0.034, -0.027], [0.146, 0.281, 0.086], [-1.115, 0.055, 0.988], [-1.751, 1.955, -0.171], [5.317, -6.883, 2.72], [-2.012, 0.458, -1.501], [-0.045, -0.054, -0.01], [0.003, -0.383, 0.161], [-1.475, 2.446, -0.853], [0.984, 2.157, -1.394]],
 "work": [[0.0], [0.0], [0.0], [0.0], [1.484], [0.0], [0.0], [0.0], [0.0], [0.0]]}

Sum of the work: 1.484 eV. Energy above the relaxed shape: 1.985 eV